# Bond lengths and angles of CC(C)(COC(F)(F)F)c1cccc2c(C(F)F)cncc12 (computed, gas phase, atoms numbered as in the SMILES, hydrogens last)

bond	length (Å)
C1-C2	1.537
C2-C3	1.533
C2-C4	1.532
C4-O5	1.440
O5-C6	1.336
C6-F7	1.339
C6-F8	1.339
C6-F9	1.321
C2-C10	1.536
C10:C11	1.378
C11:C12	1.409
C12:C13	1.365
C13:C14	1.415
C14:C15	1.423
C15-C16	1.494
C16-F17	1.362
C16-F18	1.362
C15:C19	1.367
C19:N20	1.354
N20:C21	1.312
C21:C22	1.427
C22:C10	1.440
C22:C14	1.423

angle	value (degrees)
C1-C2-C3	106.1
C1-C2-C4	112.9
C1-C2-C10	111.4
C3-C2-C4	106.6
C3-C2-C10	112.1
C4-C2-C10	107.7
C2-C4-O5	108.0
C4-O5-C6	114.9
O5-C6-F7	112.6
O5-C6-F8	112.6
O5-C6-F9	108.4
F7-C6-F8	106.5
F7-C6-F9	108.3
F8-C6-F9	108.2